## Isomers of C15H17F3, calculated (gas phase, 298.15 K, from a machine-learned potential, ±1.2 kJ/mol)

isomer: enthalpy above the lowest of these (kJ/mol)
CC(C)/C=C(\c1ccc(C(F)(F)F)cc1)C1CC1: 0.1
CC(C)/C=C(/c1ccc(C(F)(F)F)cc1)C1CC1: 0.0